Calculated isomers of C16H29N3OS2 (gas phase, 298.15 K, machine-learned potential, ±0.3 kcal/mol)

| isomer | relative enthalpy (kcal/mol) |
| --- | --- |
| C1CC[C@H]2NN[C@@H](CO[C@H]3SCC[C@@H]4CSCC[C@H]43)[C@@H]2NC1 | 0.0 |
| C1CC[C@H]2NN[C@H](CO[C@H]3SCC[C@H]4CSCC[C@H]43)[C@H]2NC1 | 1.0 |
| C1CC[C@H]2NN[C@H](CO[C@H]3SCC[C@@H]4CSCC[C@@H]43)[C@H]2NC1 | 2.3 |
| C1CC[C@H]2NN[C@@H](CO[C@H]3SCC[C@@H]4CSCC[C@@H]43)[C@H]2NC1 | 4.6 |